**Computed tautomers (gas phase, 298.15 K, ±1.9 kJ/mol)**

tautomer A: tautomer B; ΔH (A to B) (kJ/mol); ΔG (A to B) (kJ/mol)
COC(O)=C1CCCC(O)O1: COC(=O)C1CCCC(O)O1; -104; -99
C#CC1=CCCC1=C(N)O: C#CC1=CCCC1C(N)=O; -75; -74
C#CC1=CCCC1C(=N)O: C#CC1=CCCC1C(N)=O; -52; -52
C=CCC(=O)N(C)C=CO: C=CCC(=O)N(C)CC=O; -15; -18
C=CC=C(O)N(C)CC=O: C=CCC(=O)N(C)CC=O; -75; -79
[O-][N+](O)=C1CCN(Br)CC1: O=[N+]([O-])C1CCN(Br)CC1; -48; -48
C#CCC(O)C=CO: C#CCC(O)CC=O; -31; -32
CS(=O)(=O)CC(O)=NCBr: CS(=O)(=O)CC(=O)NCBr; -58; -59
CS(=O)(=O)C=C(O)NCBr: CS(=O)(=O)CC(=O)NCBr; -58; -60
COC(O)=CCCCc1ccccc1: COC(=O)CCCCc1ccccc1; -105; -108
C=CC=C(O)N=CC(=N)O: C=CCC(=O)N=CC(N)=O; -79; -83
C=CCC(=O)N=CC(=N)O: C=CCC(=O)N=CC(N)=O; -46; -48
C=CC=C(O)N=CC(N)=O: C=CCC(=O)N=CC(N)=O; -25; -28
CNC1=CC=NCC1=O: CNc1ccncc1O; -52; -48
CN=C1C=CNCC1=O: CNc1ccncc1O; -99; -97
CNC1C=CN=CC1=O: CNc1ccncc1O; -126; -125
CN=c1cc[nH]cc1O: CNc1ccncc1O; -37; -38
O=C(NCCO)C1=CC=CC(=S)C1: O=C(NCCO)c1cccc(S)c1; -102; -102
OCCN=C(O)c1cccc(S)c1: O=C(NCCO)c1cccc(S)c1; -49; -50
OCCN=C(O)C1=CC=CC(=S)C1: O=C(NCCO)c1cccc(S)c1; -145; -146
[O-][N+](O)=CC#CCCl: O=[N+]([O-])CC#CCCl; -27; -28
CCC(=C(O)NC)C(F)(F)F: CCC(C(=O)NC)C(F)(F)F; -96; -98
CCC(C(O)=NC)C(F)(F)F: CCC(C(=O)NC)C(F)(F)F; -62; -64